# Geometry, computed (isolated molecules, Å, at the energy minimum)

40
C10H21BFNO5Si
C -3.2192 -1.3139 -1.3850
F -4.4345 0.7081 0.9880
H -0.0987 -1.4164 -0.6429
C -3.0579 0.8674 0.7417
C 2.5637 -1.0465 0.2944
H 1.7490 3.0067 -4.0117
C -0.5113 -0.5024 -0.1890
H 3.5674 -0.7250 0.0000
H 2.7890 1.3858 -0.8241
H -3.6023 -2.1832 1.7641
C 1.7657 0.2008 0.6895
H -2.8990 -2.3073 -1.7017
H 2.8600 -2.9381 1.0042
O 3.5508 0.5346 2.2964
H -0.1470 0.7270 1.5302
H 1.2775 -0.1287 -2.0562
H -2.9464 1.6468 -0.0137
H -4.2981 -1.3395 -1.2298
H -2.0411 -1.7291 2.4457
C -2.5454 -2.0462 1.5327
Si -2.3468 -0.7901 0.1727
C 0.8812 0.7990 -1.6192
B 0.7800 1.8962 -2.7571
H -2.1359 -3.0143 1.2413
O -0.4546 0.5470 -1.1664
H 2.2983 2.1995 3.1381
O 1.7528 1.8493 2.4224
H -3.0088 -0.6176 -2.1970
O 1.9240 2.3564 -3.3281
H -2.6032 1.2315 1.6648
C 1.7716 1.2315 -0.4588
C 2.4628 0.8414 1.8748
O -0.4301 2.3650 -3.1515
H 0.3001 -0.9719 1.7469
H 2.0983 -1.4956 -0.5813
N 2.5636 -2.0413 1.3620
H 3.2297 -1.7674 2.0723
H -1.1188 1.9313 -2.6366
C 0.3060 -0.1381 1.0441
H 1.4078 2.1873 -0.0764
SMILES: C[Si](C)(CF)[C@@H]1C[C@](CN)(C(=O)O)C[C@H](B(O)O)O1

29
C11H13F3O2
H -3.0370 0.3224 -0.8027
H -1.1003 -0.8063 -1.7196
C -1.7111 -0.0632 0.8584
F -1.7989 -3.5863 2.0273
H -1.5803 0.3433 1.8627
C 1.9908 0.4959 -1.2943
H 5.0198 1.2160 -2.1877
H -2.1833 -2.0092 0.0033
C -1.2797 -2.3603 1.8685
H 1.0155 -0.4679 -2.9331
H 4.5537 0.6586 -0.5659
C 1.8723 0.9409 0.0173
O -2.5249 2.1139 0.1080
C -0.2754 -0.3151 -1.2189
H 0.5879 1.0900 1.7230
C 0.9058 -0.1315 -1.9123
C -2.8285 0.7388 0.1897
H -3.1586 -1.5717 1.4027
F -0.0450 -2.5188 1.3842
H -1.6791 2.1989 -0.3409
H 2.6922 1.4299 0.5192
C 0.6706 0.7463 0.7000
C -2.1557 -1.5215 0.9774
F -1.1574 -1.8256 3.0920
H 4.0191 2.2544 -1.1503
O 3.1088 0.6225 -2.0540
C -0.4133 0.1152 0.1066
H -3.7406 0.6657 0.7808
C 4.2328 1.2247 -1.4416
SMILES: COc1ccc([C@@H](CO)CC(F)(F)F)cc1

23
C5H11N5OS
H -0.8761 0.3549 3.8078
H -0.2224 -1.2686 -3.7501
H -0.3512 0.1837 -2.7378
S -1.4356 -1.9123 0.5921
C 0.0468 0.0955 0.1141
O -0.4236 -2.9348 -1.8097
C 1.0146 1.0802 -0.4616
H 2.5991 0.6293 0.7504
N -0.9048 1.3219 3.4955
H -1.6894 -0.9888 -2.7749
N 2.0267 1.4372 0.5406
C -0.6086 0.2386 1.3833
H 0.4906 2.0000 -0.7321
H 1.4431 0.6615 -1.3766
N -1.3904 -0.7466 1.7695
H -1.8864 1.5678 3.4752
H 0.4899 1.7500 2.0818
N 0.0389 -1.5808 -1.7117
C -0.3435 -1.0872 -0.4488
H 2.6431 2.1508 0.1755
H 0.3851 -3.4473 -1.7269
N -0.4416 1.3654 2.1597
C -0.6041 -0.8704 -2.8151
SMILES: CN(O)c1snc(NN)c1CN

30
C14H12ClN3
H 3.9181 0.6343 -1.1906
C 2.8427 -0.1158 0.5198
C -0.9364 0.6531 -2.5303
H -3.3913 1.2057 1.6226
N 2.8719 -0.6197 1.7638
H -2.0672 -2.1786 1.2255
C 1.5526 0.0464 -0.0667
H -4.2666 1.0603 -2.7709
H -2.2112 1.1734 -4.1672
C 5.2036 0.0407 0.4404
C -0.8164 0.3254 -1.1744
N -1.8853 -0.0890 0.9707
C -1.3096 -1.3884 1.3029
C 0.4680 0.1718 -0.5882
C -2.1625 0.9172 -3.1204
H -0.9298 -1.3618 2.3224
H 6.1432 0.2822 -0.0338
C 3.9986 0.2335 -0.1912
H -4.1290 0.4488 -0.4065
N 4.0418 -0.8021 2.3659
H -3.8738 -0.5074 1.6165
C -3.2222 0.5105 -0.9875
C -3.0435 0.1897 1.7939
C 5.1678 -0.4845 1.7306
C -1.9933 0.2245 -0.3864
H -2.7459 0.0975 2.8365
H 6.0729 -0.6653 2.2925
Cl 0.4876 0.7717 -3.5033
C -3.3011 0.8541 -2.3310
H -0.4838 -1.6278 0.6445
SMILES: CN(C)c1cccc(Cl)c1C#Cc1cccnn1

29
C13H6ClN5O4
C -1.0107 0.9408 1.6450
O 1.0297 3.6182 1.0061
H 1.3172 -1.1396 -3.5605
H 1.7561 2.2455 -0.9597
N 1.0690 0.5477 -0.0705
N -2.0309 0.2693 1.1637
O -0.1682 0.3485 2.4993
C -0.8192 2.2822 1.2733
C 0.2198 -0.9745 2.2925
C 1.6125 0.6430 -2.4140
C 1.2516 -0.6639 -2.5910
N -1.6110 2.8890 0.4462
C 1.4965 1.2070 -1.1253
C 0.7838 -1.4106 -1.4852
N -2.8693 0.8716 0.3105
H 0.4632 -3.2456 -2.5691
C 0.4066 -2.7686 -1.5997
O 0.3934 3.0903 3.0256
H -0.2960 -4.5050 -0.5814
N 0.3057 3.0642 1.8112
Cl -3.7030 2.8670 -1.0997
H 1.9734 1.2474 -3.2326
H -0.3761 -3.3837 1.6329
C -2.6219 2.1281 -0.0017
C 0.2693 -1.5047 0.9002
C -0.0660 -2.8319 0.7574
O 0.5251 -1.6080 3.2529
C -0.0124 -3.4663 -0.4976
C 0.7119 -0.7574 -0.2289
SMILES: O=C(Oc1nnc(Cl)nc1[N+](=O)[O-])c1cccc2cccnc12

22
C6H13BrN2
C 0.3222 1.9278 -0.6519
C -1.7340 0.7910 -0.0793
H 1.2118 -1.2961 2.0985
H 2.6257 -2.2050 0.4102
C 1.8627 -1.9956 -0.3369
H -0.2163 2.8027 -1.0165
C 0.4511 -1.0735 1.3527
H 1.2389 -2.8959 -0.4511
H -2.2941 -0.1342 -0.1247
H -1.7790 2.8060 0.6802
H -0.0945 -0.1884 1.6719
C -2.2525 1.8469 0.5632
C 0.1204 -0.4996 -0.9563
H -0.6674 -1.2651 -1.0394
H 0.6523 2.1203 0.3739
H 1.2020 1.7687 -1.2694
N -0.5293 0.7653 -0.7417
H 2.3566 -1.7970 -1.2868
Br -3.9742 1.7394 1.3258
N 1.0924 -0.8348 0.0710
H 0.6587 -0.4636 -1.9055
H -0.2534 -1.9194 1.3121
SMILES: CN(C)CN(C)/C=C/Br